Conformers, computed (gas phase, atoms numbered as in the SMILES, hydrogens last, ±0.1 kcal/mol):

**C=C[C@@H]1CS[C@H](C(N)=O)C1**

conformer	shape	ΔE (kcal/mol)
1	C1-C2-C3-C4 -1°; S5-C6-C7-N8 21°; C6-C7-N8-H18 -175°	0.00
2	C1-C2-C3-C4 121°; S5-C6-C7-N8 -22°; C6-C7-N8-H18 9°	0.28
3	C1-C2-C3-C4 -6°; S5-C6-C7-N8 -23°; C6-C7-N8-H18 -179°	0.44
4	C1-C2-C3-C4 -120°; S5-C6-C7-N8 77°; C6-C7-N8-H18 -15°	1.12
5	C1-C2-C3-C4 120°; S5-C6-C7-N8 76°; C6-C7-N8-H18 -169°	1.83

**C=C[C@@H]1CS[C@@H](CCC[C@@H]2CN[C@@H]3CNCC[C@@H]3C2)C1**

conformer	shape	ΔE (kcal/mol)
1	C1-C2-C3-C4 10°; S5-C6-C7-C8 -179°; C6-C7-C8-C9 56°; C7-C8-C9-C10 55°; C8-C9-C10-C11 180°	0.00
2	C1-C2-C3-C4 132°; S5-C6-C7-C8 -59°; C6-C7-C8-C9 -62°; C7-C8-C9-C10 179°; C8-C9-C10-C11 -178°	0.72
3	C1-C2-C3-C4 9°; S5-C6-C7-C8 -173°; C6-C7-C8-C9 -86°; C7-C8-C9-C10 179°; C8-C9-C10-C11 -177°	1.79
4	C1-C2-C3-C4 -119°; S5-C6-C7-C8 -55°; C6-C7-C8-C9 -58°; C7-C8-C9-C10 -179°; C8-C9-C10-C11 -177°	1.81
5	C1-C2-C3-C4 -118°; S5-C6-C7-C8 -62°; C6-C7-C8-C9 -175°; C7-C8-C9-C10 -57°; C8-C9-C10-C11 -63°	2.17

**C=C[C@@H]1CS[C@@H](CCC[C@H]2CN[C@@H]3CNCC[C@H]3C2)C1**

conformer	shape	ΔE (kcal/mol)
1	C1-C2-C3-C4 11°; S5-C6-C7-C8 -64°; C6-C7-C8-C9 180°; C7-C8-C9-C10 -179°; C8-C9-C10-C11 170°; C9 on C10 equatorial; C14 on C13 equatorial; C17 on C18 equatorial; N12 on C13 equatorial; C19 on C18 equatorial	0.00
2	C1-C2-C3-C4 -129°; S5-C6-C7-C8 -58°; C6-C7-C8-C9 -59°; C7-C8-C9-C10 -169°; C8-C9-C10-C11 176°; C9 on C10 equatorial; C14 on C13 equatorial; C17 on C18 equatorial; N12 on C13 equatorial; C19 on C18 equatorial	0.08
3	C1-C2-C3-C4 132°; S5-C6-C7-C8 -64°; C6-C7-C8-C9 178°; C7-C8-C9-C10 -60°; C8-C9-C10-C11 -179°; C9 on C10 equatorial; C14 on C13 equatorial; C17 on C18 equatorial; N12 on C13 equatorial; C19 on C18 equatorial	0.14
4	C1-C2-C3-C4 9°; S5-C6-C7-C8 -63°; C6-C7-C8-C9 178°; C7-C8-C9-C10 173°; C8-C9-C10-C11 62°; C9 on C10 equatorial; C14 on C13 equatorial; C17 on C18 equatorial; N12 on C13 equatorial; C19 on C18 equatorial	0.18
5	C1-C2-C3-C4 10°; S5-C6-C7-C8 -63°; C6-C7-C8-C9 179°; C7-C8-C9-C10 174°; C8-C9-C10-C11 -69°; C9 on C10 equatorial; C14 on C13 equatorial; C17 on C18 equatorial; N12 on C13 equatorial; C19 on C18 equatorial	0.53